Electron affinities of radicals (calculated, gas phase, 298.15 K, from a machine-learned potential, ±0.03 eV):

radical: anion | electron affinity (eV)
- [C]#Cc1ncccc1Cc1ccccc1: [C-]#Cc1ncccc1Cc1ccccc1 | 3.527